Computed enthalpies of isomers (gas phase, 298.15 K):

C9H14 (±1.7 kJ/mol)

isomer: enthalpy above the lowest of these (kJ/mol)
CC#C/C=C/C(C)(C)C: 0
C=CC/C=C/C1CCC1: 14
C=CCC#CCC(C)C: 26
C#CC/C=C/CC(C)C: 34
CCCC#CCC1CC1: 57
C#CC[C@H](C)CC1CC1: 63

C6H12FNO (±1.7 kJ/mol)

NC[C@H]1CCC[C@H](F)O1: 0
OCN1CCC(F)CC1: 28
CO[C@H]1CC[C@@H](F)CN1: 48
CO[C@H]1NCCC[C@H]1F: 52
CCN1CCO[C@H](F)C1: 57
CN(C)[C@H]1CO[C@H](F)C1: 67
CN(C)[C@H]1C[C@@H](F)CO1: 81
CC[C@H]1CN(F)CCO1: 215

C5H10N2O4 (±2 kJ/mol)

NC(=O)CNC(=O)OCCO: 0
COC(=O)CNC(=O)NCO: 16
COC(=O)[C@H](N)C(=O)NCO: 46
CC(=O)OCOC(=O)C(N)N: 49
COC(=O)[C@H](NCN)C(=O)O: 63
COOCC(=O)NCC(N)=O: 287
COCC(=O)N(C)C[N+](=O)[O-]: 397
CN(C)[C@H](O)C(=O)C[N+](=O)[O-]: 414

C7H12N2O (±0.8 kJ/mol)

C=C[C@H](C)N/C=C\C(N)=O: 0
C=C[C@H](C)N/C=C/C(N)=O: 19

C7H6N2S (±1.9 kJ/mol)

N#Cc1csc(C2CC2)n1: 0
N#Cc1nc(C2CC2)cs1: 21
C#Cc1cnc(SC)nc1: 69
C#Cc1ccnc(SC)n1: 73
C#Cc1cnc(SC)cn1: 93
C#Cc1ncc(SC)cn1: 98

C14H18BrN5S (±1.3 kJ/mol)

N#Cc1nc(Br)cc(S[C@H](N)CCN2CC[C@@H]3CC[C@@H]32)n1: 0
N#Cc1nc(Br)cc(S[C@H](N)CCN2CC[C@H]3CC[C@H]32)n1: 1
N#Cc1nc(Br)cc(S[C@H](N)CCN2CC[C@@H]3CC[C@H]32)n1: 99
N#Cc1nc(Br)cc(S[C@H](N)CCN2CC[C@H]3CC[C@@H]32)n1: 102

C12H17F3NO2P (±1.2 kJ/mol)

CP(C)[C@H](OC(F)(F)F)[C@](C)(CO)c1ccccn1: 0
CP(C)[C@H](OC(F)(F)F)[C@@](C)(CO)c1ccccn1: 15

C6H9NO3 (±0.8 kJ/mol)

CO/C=C/C(=O)CC(N)=O: 0
CO/C=C\C(=O)CC(N)=O: 14